Computed reaction thermochemistry (isolated molecules, 298.15 K, from a machine-learned potential, ±0.7 kcal/mol)

reaction	reaction enthalpy (kcal/mol)	Gibbs energy of reaction (kcal/mol)
O=C(CF)C(=O)CC1CCC1 + chlorine, ClCl = O=C(CF)C(=O)CC1(Cl)CCC1 + hydrogen chloride, Cl	-31.5	-30.2
O=C(CF)C(=O)CC1CCC1 + hydrogen, [H][H] = CCC(C)CC(=O)C(=O)CF	-34.9	-27.4
NCc1nccc(-c2ccc(C(F)(F)F)cc2)n1 + methane, C = Cc1ccc(-c2ccnc(CN)n2)cc1 + fluoroform, FC(F)F	4.6	1.9
NCc1nccc(-c2ccc(C(F)(F)F)cc2)n1 + methane, C = methylamine, CN + Cc1nccc(-c2ccc(C(F)(F)F)cc2)n1	4.1	1.6
C=CCNC(=O)C(C=C)C[N+](=O)[O-] + hydrogen chloride, Cl = C=CCNC(=O)C(C[N+](=O)[O-])C(C)Cl	-16.9	-5.2
C=CCNC(=O)C(C=C)C[N+](=O)[O-] + methane, C = C=CCNC(=O)C(C)C=C + nitromethane, C[N+](=O)[O-]	4.7	1.8
CC(C)C(C)CC(N)=O + chlorine, ClCl = CC(C)C(C)(Cl)CC(N)=O + hydrogen chloride, Cl	-33.3	-31.2
CC(C)C(C)CC(N)=O + methane, C = CCC(C)C(C)C + formamide, NC=O	9.5	7.5
C1CC2NCNC2C1 + chlorine, ClCl = ClC1CC2NCNC2C1 + hydrogen chloride, Cl	-29.7	-29.4
C1CC2NCNC2C1 + chlorine, ClCl = ClC1CCC2NCNC12 + hydrogen chloride, Cl	-30.3	-29.8
C=C(C)CC(=O)O = isobutene, C=C(C)C + carbon dioxide, O=C=O	-8.0	-18.1
C=C(C)CC(=O)O + hydrogen, [H][H] = CC(C)CC(=O)O	-29.5	-20.6
C#Cc1cnccc1OC(C)=O + chlorine, ClCl = C#Cc1cncc(Cl)c1OC(C)=O + hydrogen chloride, Cl	-26.8	-26.4
C#Cc1cnccc1OC(C)=O + methane, C = acetylene, C#C + CC(=O)Oc1ccncc1C	6.7	6.2
COC1CCCC1C(C)(C)CC=O + hydrogen, [H][H] = COC1CCCC1C(C)(C)CCO	-14.1	-6.6
COC1CCCC1C(C)(C)CC=O + methylamine, CN = CN=CCC(C)(C)C1CCCC1OC + water, O	-5.1	-4.3